**Bond dissociation enthalpy by substituent, calculated (isolated molecules, 298.15 K, machine-learned potential, ±0.02 eV)**

substituent: molecule | product | bond dissociation enthalpy (eV)
bromo: CN(C)COC(=O)NCBr | CN(C)CO[C]=O + [NH]CBr | 4.330
hydroxy: CN(C)COC(=O)NCO | CN(C)CO[C]=O + [NH]CO | 4.367
trifluoromethyl: CN(C)COC(=O)NCC(F)(F)F | CN(C)CO[C]=O + [NH]CC(F)(F)F | 4.372
methylthio: CSCNC(=O)OCN(C)C | CSC[NH] + CN(C)CO[C]=O | 4.358
benzyl: CN(C)COC(=O)NCCc1ccccc1 | CN(C)CO[C]=O + [NH]CCc1ccccc1 | 4.392
ethyl: CCCNC(=O)OCN(C)C | CCC[NH] + CN(C)CO[C]=O | 4.337
methylsulfonyl: CN(C)COC(=O)NCS(C)(=O)=O | CN(C)CO[C]=O + CS(=O)(=O)C[NH] | 4.406
carboxy: CN(C)COC(=O)NCC(=O)O | CN(C)CO[C]=O + [NH]CC(=O)O | 4.289